# Calculated bonds broken and formed (isolated molecules, 298.15 K, bond dissociation enthalpies in kcal/mol, from a machine-learned potential, ±0.6 kcal/mol)

O=C(O)CC(=O)c1ccccc1 + [H][H] (hydrogen) → CC(=O)O (acetic acid) + O=Cc1ccccc1 (benzaldehyde); broken C-C in O=C(O)CC(=O)c1ccccc1 78.6, H-H in [H][H] (hydrogen) 104.1; formed C-H in CC(=O)O (acetic acid) 98.6, C-H in O=Cc1ccccc1 (benzaldehyde) 90.9; ΔH 182.7 - 189.5 = -6.8 kcal/mol

O=C(C[SiH3])C(=O)COC(F)(F)F + OO (hydrogen peroxide) → O=C(O)COC(F)(F)F + O=C(O)C[SiH3]; broken C-C in O=C(C[SiH3])C(=O)COC(F)(F)F 74.1, O-O in OO (hydrogen peroxide) 50.1; formed C-O in O=C(O)COC(F)(F)F 109.0, C-O in O=C(O)C[SiH3] 108.0; ΔH 124.2 - 217.0 = -92.8 kcal/mol